Geometry (calculated, gas phase, Å, at the energy minimum)

31
C12H10ClF2N5O
C -0.310 -1.111 -0.547
C -1.197 -0.350 0.260
H -0.379 3.709 0.364
N -2.868 0.950 1.986
H 5.271 0.665 0.375
H 1.762 -3.171 -1.329
H -1.758 -2.606 -0.983
C 0.856 -0.521 -0.997
C -1.805 1.551 1.552
F 1.565 3.449 0.670
C 0.207 1.647 -0.034
N -2.313 -0.979 0.709
C -3.119 -0.286 1.475
C 0.448 3.139 -0.035
F 0.645 3.566 -1.311
H -0.261 -2.724 -1.934
C 1.073 0.856 -0.741
H 2.503 -2.252 -0.193
N 2.382 -2.386 -1.192
Cl -1.454 3.031 2.384
N 1.784 -1.229 -1.765
O 2.215 1.439 -1.306
N -4.317 -0.820 1.829
H -0.307 -3.247 -0.241
C -0.920 1.015 0.568
H -4.437 -1.803 1.671
H 2.520 -0.642 -2.122
C 3.321 1.150 -0.661
H -4.781 -0.405 2.616
C -0.678 -2.506 -0.951
C 4.355 0.872 -0.117
SMILES: C#COc1c(NN)c(C)c2nc(N)nc(Cl)c2c1C(F)F

24
C8H7ClN2O4S2
C 1.963 -4.393 -0.269
S 0.163 -0.107 -2.896
C 0.297 -0.301 -1.171
N -0.061 0.014 1.059
C 0.847 -0.925 0.906
H -2.206 3.922 -0.407
O -1.924 1.924 0.570
Cl 2.243 0.914 3.490
N -0.392 0.404 -0.208
C 1.968 -3.249 -0.632
C -1.345 1.419 -0.349
S 1.616 -1.736 2.248
C 1.096 -1.160 -0.469
H 1.044 -1.094 -3.116
H 1.417 -1.055 4.476
O 2.013 -2.006 -1.055
H 0.198 -0.236 3.453
H -2.572 2.811 -2.939
O -1.497 1.724 -1.636
O -2.126 3.964 -1.366
C 1.232 -0.550 3.534
H 1.960 -5.402 0.057
H -3.431 2.376 -1.419
C -2.506 2.743 -1.861
SMILES: C#COc1c(SCCl)nn(C(=O)OCO)c1S